Conformers, computed (isolated molecules, atoms numbered as in the SMILES, hydrogens last, ±0.4 kJ/mol)

CC(=O)N/N=C\C=C\C(F)F

conformer	shape	ΔE (kJ/mol)
1	C1-C2-N4-N5 0°; C2-N4-N5-C6 -180°; N5-C6-C7-C8 -180°; C7-C8-C9-F10 -122°	0.0
2	C1-C2-N4-N5 0°; C2-N4-N5-C6 -180°; N5-C6-C7-C8 180°; C7-C8-C9-F10 -124°	0.4
3	C1-C2-N4-N5 9°; C2-N4-N5-C6 174°; N5-C6-C7-C8 39°; C7-C8-C9-F10 125°	10.0
4	C1-C2-N4-N5 -158°; C2-N4-N5-C6 -63°; N5-C6-C7-C8 179°; C7-C8-C9-F10 -119°	10.2

CC(=O)N/N=C/C=C/C(N)=O

conformer	shape	ΔE (kJ/mol)
1	C1-C2-N4-N5 0°; C2-N4-N5-C6 180°; N5-C6-C7-C8 -180°; C7-C8-C9-N10 180°; C8-C9-N10-H19 -179°	0.0
2	C1-C2-N4-N5 0°; C2-N4-N5-C6 179°; N5-C6-C7-C8 180°; C7-C8-C9-N10 -19°; C8-C9-N10-H19 -173°	4.8
3	C1-C2-N4-N5 177°; C2-N4-N5-C6 4°; N5-C6-C7-C8 180°; C7-C8-C9-N10 -178°; C8-C9-N10-H19 180°	7.6
4	C1-C2-N4-N5 0°; C2-N4-N5-C6 180°; N5-C6-C7-C8 0°; C7-C8-C9-N10 180°; C8-C9-N10-H19 -3°	9.0

CC(=O)N/N=C\C=C/C(N)=O

conformer	shape	ΔE (kJ/mol)
1	C1-C2-N4-N5 -5°; C2-N4-N5-C6 -180°; N5-C6-C7-C8 170°; C7-C8-C9-N10 178°; C8-C9-N10-H19 1°	0.0
2	C1-C2-N4-N5 -162°; C2-N4-N5-C6 -68°; N5-C6-C7-C8 143°; C7-C8-C9-N10 -41°; C8-C9-N10-H19 -174°; hydrogen bond N10-H···O3 2.05 Å	5.4
3	C1-C2-N4-N5 -4°; C2-N4-N5-C6 178°; N5-C6-C7-C8 165°; C7-C8-C9-N10 -39°; C8-C9-N10-H19 -18°	6.4

CC(=O)N/N=C\C=C\C(N)=O

conformer	shape	ΔE (kJ/mol)
1	C1-C2-N4-N5 0°; C2-N4-N5-C6 -180°; N5-C6-C7-C8 180°; C7-C8-C9-N10 180°; C8-C9-N10-H19 180°	0.0
2	C1-C2-N4-N5 -1°; C2-N4-N5-C6 180°; N5-C6-C7-C8 180°; C7-C8-C9-N10 -25°; C8-C9-N10-H19 -174°	8.5
3	C1-C2-N4-N5 -9°; C2-N4-N5-C6 -175°; N5-C6-C7-C8 -36°; C7-C8-C9-N10 179°; C8-C9-N10-H19 0°	9.2
4	C1-C2-N4-N5 158°; C2-N4-N5-C6 61°; N5-C6-C7-C8 -173°; C7-C8-C9-N10 -29°; C8-C9-N10-H19 -22°	13.3